# Tautomers, computed (gas phase, 298.15 K, from a machine-learned potential, ±2 kJ/mol)

tautomer A	tautomer B	ΔH (A to B) (kJ/mol)	ΔG (A to B) (kJ/mol)
C=Cc1cccnc1C(C)=O	C=Cc1cccnc1C(=C)O	34.6	38.3